Enthalpies of homolysis (calculated, gas phase, 298.15 K, machine-learned potential, ±2 kJ/mol)

CN(C)c1ccnc(CO)c1:

| bond | radicals formed | enthalpy of homolysis (kJ/mol) |
| --- | --- | --- |
| C-N | [CH3] (methyl radical) + C[N]c1ccnc(CO)c1 | 315.6 |
| C-N | C[N]C + OCc1c[c]ccn1 | 409.0 |
| C-C | CN(C)c1c[c]ncc1 + [CH2]O | 410.7 |
| C-O | [CH2]c1cc(N(C)C)ccn1 + [OH] (hydroxyl radical) | 359.8 |
| C-H | [CH2]N(C)c1ccnc(CO)c1 + [H] (hydrogen atom) | 380.5 |
| C-H | CN(C)c1[c]cnc(CO)c1 + [H] (hydrogen atom) | 471.6 |
| C-H | CN(C)c1c[c]nc(CO)c1 + [H] (hydrogen atom) | 452.5 |
| C-H | CN(C)c1ccnc([CH]O)c1 + [H] (hydrogen atom) | 337.3 |
| O-H | CN(C)c1ccnc(C[O])c1 + [H] (hydrogen atom) | 444.2 |
| C-H | CN(C)c1[c]c(CO)ncc1 + [H] (hydrogen atom) | 469.3 |

C=CC1CCN(C#N)C(=O)C1:

| bond | radicals formed | enthalpy of homolysis (kJ/mol) |
| --- | --- | --- |
| C-C | [CH]=C (vinyl radical) + N#CN1CC[CH]CC1=O | 416.1 |
| C-N | C=CC1CC[N]C(=O)C1 + [C]#N | 482.3 |
| C-H | [CH]=CC1CCN(C#N)C(=O)C1 + [H] (hydrogen atom) | 466.4 |
| C-H | C=[C]C1CCN(C#N)C(=O)C1 + [H] (hydrogen atom) | 452.5 |
| C-H | C=C[C]1CCN(C#N)C(=O)C1 + [H] (hydrogen atom) | 352.2 |
| C-H | C=CC1[CH]CN(C#N)C(=O)C1 + [H] (hydrogen atom) | 420.0 |
| C-H | C=CC1C[CH]N(C#N)C(=O)C1 + [H] (hydrogen atom) | 395.3 |
| C-H | C=CC1[CH]C(=O)N(C#N)CC1 + [H] (hydrogen atom) | 391.9 |